Bond dissociation enthalpy by substituent, calculated (isolated molecules, 298.15 K, from a machine-learned potential, ±0.5 kcal/mol)

| substituent | molecule | product | bond dissociation enthalpy (kcal/mol) |
| --- | --- | --- | --- |
| acetyl | CC(=O)c1c[nH]c2cc(Cl)ccc12 | CC(=O)c1c[nH]c2cc(Cl)[c]cc12 + [H] | 114.6 |
| formyl | O=Cc1c[nH]c2cc(Cl)ccc12 | O=Cc1c[nH]c2cc(Cl)[c]cc12 + [H] | 114.7 |
| methylthio | CSc1c[nH]c2cc(Cl)ccc12 | CSc1c[nH]c2cc(Cl)[c]cc12 + [H] | 114.7 |
| ethynyl | C#Cc1c[nH]c2cc(Cl)ccc12 | C#Cc1c[nH]c2cc(Cl)[c]cc12 + [H] | 114.8 |
| chloro | Clc1ccc2c(Cl)c[nH]c2c1 | Clc1[c]cc2c(Cl)c[nH]c2c1 + [H] | 115.0 |